# Conformers (calculated, isolated molecules, atoms numbered as in the SMILES, hydrogens last, ±0.4 kJ/mol)

## CC(C)(C)[C@]1(CCO)CC[C@@H]2CCC[C@@]2([N+](=O)[O-])S1

conformer: shape, energy above the lowest (kJ/mol)
1: C1-C2-C5-C6 177°; C2-C5-C6-C7 89°; C5-C6-C7-O8 82°; C6-C7-O8-H33 -75°; C14-C15-N16-O17 -112°, 0.00
2: C1-C2-C5-C6 -66°; C2-C5-C6-C7 116°; C5-C6-C7-O8 -69°; C6-C7-O8-H33 78°; C14-C15-N16-O17 -113°, 5.50
3: C1-C2-C5-C6 -45°; C2-C5-C6-C7 -64°; C5-C6-C7-O8 -162°; C6-C7-O8-H33 -173°; C14-C15-N16-O17 69°, 7.87
4: C1-C2-C5-C6 65°; C2-C5-C6-C7 97°; C5-C6-C7-O8 -166°; C6-C7-O8-H33 -61°; C14-C15-N16-O17 -110°, 10.28
5: C1-C2-C5-C6 -49°; C2-C5-C6-C7 -67°; C5-C6-C7-O8 97°; C6-C7-O8-H33 175°; C14-C15-N16-O17 -110°, 10.97

## CC(C)(C)[C@]1(CN)CC[C@](N)(C(N)=O)[C@](C)(CCl)[C@@H]1C#CB(O)O

1: C1-C2-C5-C6 -167°; C2-C5-C6-N7 -172°; C5-C6-N7-H36 -164°; C9-C10-N11-H42 -59°; C9-C10-C12-N13 144°; hydrogen bond N11-H···N7 2.25 Å, 0.00
2: C1-C2-C5-C6 -152°; C2-C5-C6-N7 -61°; C5-C6-N7-H36 -76°; C9-C10-N11-H42 -45°; C9-C10-C12-N13 -20°; C2 on C5 axial; C6 on C5 axial; N11 on C10 axial; C12 on C10 equatorial; C16 on C15 equatorial; C17 on C15 axial; C20 on C19 equatorial, 3.93
3: C1-C2-C5-C6 -44°; C2-C5-C6-N7 85°; C5-C6-N7-H36 74°; C9-C10-N11-H42 -177°; C9-C10-C12-N13 132°, 9.42
4: C1-C2-C5-C6 -168°; C2-C5-C6-N7 88°; C5-C6-N7-H36 161°; C9-C10-N11-H42 -178°; C9-C10-C12-N13 134°, 11.56
5: C1-C2-C5-C6 -45°; C2-C5-C6-N7 90°; C5-C6-N7-H36 -72°; C9-C10-N11-H42 76°; C9-C10-C12-N13 -31°, 30.44

## CC(C)(C)[C@]1(CN)CC[C@](N)(C(N)=O)[C@@](C)(CCl)[C@H]1C#CB(O)O

1: C1-C2-C5-C6 170°; C2-C5-C6-N7 -94°; C5-C6-N7-H36 71°; C9-C10-N11-H42 46°; C9-C10-C12-N13 94°; C2 on C5 equatorial; C6 on C5 axial; N11 on C10 equatorial; C12 on C10 axial; C16 on C15 equatorial; C17 on C15 axial; C20 on C19 equatorial, 0.00
2: C1-C2-C5-C6 42°; C2-C5-C6-N7 56°; C5-C6-N7-H36 178°; C9-C10-N11-H42 46°; C9-C10-C12-N13 97°; C2 on C5 equatorial; C6 on C5 axial; N11 on C10 equatorial; C12 on C10 axial; C16 on C15 equatorial; C17 on C15 axial; C20 on C19 equatorial; hydrogen bond O24-H···N7 1.98 Å, 1.46
3: C1-C2-C5-C6 -69°; C2-C5-C6-N7 -79°; C5-C6-N7-H36 -82°; C9-C10-N11-H42 82°; C9-C10-C12-N13 144°, 23.71
4: C1-C2-C5-C6 -34°; C2-C5-C6-N7 -66°; C5-C6-N7-H36 -79°; C9-C10-N11-H42 -135°; C9-C10-C12-N13 87°; C2 on C5 equatorial; C6 on C5 axial; N11 on C10 equatorial; C12 on C10 axial; C16 on C15 equatorial; C17 on C15 axial; C20 on C19 equatorial, 33.01
5: C1-C2-C5-C6 172°; C2-C5-C6-N7 -93°; C5-C6-N7-H36 158°; C9-C10-N11-H42 -144°; C9-C10-C12-N13 87°; C2 on C5 equatorial; C6 on C5 axial; N11 on C10 equatorial; C12 on C10 axial; C16 on C15 equatorial; C17 on C15 axial; C20 on C19 equatorial, 51.05

## CC(C)(C)[C@]1(CN)CC[C@](N)(C(N)=O)[C@@](C)(CCl)[C@@H]1C#CB(O)O

1: C1-C2-C5-C6 -79°; C2-C5-C6-N7 174°; C5-C6-N7-H36 148°; C9-C10-N11-H42 -34°; C9-C10-C12-N13 146°; C2 on C5 axial; C6 on C5 equatorial; N11 on C10 axial; C12 on C10 equatorial; C16 on C15 axial; C17 on C15 equatorial; C20 on C19 equatorial, 0.00
2: C1-C2-C5-C6 -159°; C2-C5-C6-N7 -173°; C5-C6-N7-H36 -144°; C9-C10-N11-H42 79°; C9-C10-C12-N13 -15°; C2 on C5 axial; C6 on C5 axial; N11 on C10 axial; C12 on C10 equatorial; C16 on C15 axial; C17 on C15 equatorial; C20 on C19 equatorial, 6.58
3: C1-C2-C5-C6 40°; C2-C5-C6-N7 -86°; C5-C6-N7-H36 -150°; C9-C10-N11-H42 -22°; C9-C10-C12-N13 146°; C2 on C5 axial; C6 on C5 equatorial; N11 on C10 axial; C12 on C10 equatorial; C16 on C15 axial; C17 on C15 equatorial; C20 on C19 equatorial, 18.34
4: C1-C2-C5-C6 68°; C2-C5-C6-N7 83°; C5-C6-N7-H36 152°; C9-C10-N11-H42 170°; C9-C10-C12-N13 140°, 18.49
5: C1-C2-C5-C6 87°; C2-C5-C6-N7 -60°; C5-C6-N7-H36 -73°; C9-C10-N11-H42 -173°; C9-C10-C12-N13 -13°; C2 on C5 axial; C6 on C5 axial; N11 on C10 axial; C12 on C10 equatorial; C16 on C15 axial; C17 on C15 equatorial; C20 on C19 equatorial, 29.61

## CC(C)(C)[C@]1(CN)CCCNCSC1

1: C1-C2-C5-C6 81°; C2-C5-C6-N7 -62°; C5-C6-N7-H26 176°, 0.00
2: C1-C2-C5-C6 -80°; C2-C5-C6-N7 60°; C5-C6-N7-H26 77°, 0.32
3: C1-C2-C5-C6 -165°; C2-C5-C6-N7 176°; C5-C6-N7-H26 97°, 2.54
4: C1-C2-C5-C6 -43°; C2-C5-C6-N7 -163°; C5-C6-N7-H26 67°, 6.01
5: C1-C2-C5-C6 -85°; C2-C5-C6-N7 61°; C5-C6-N7-H26 -174°, 6.57

## CC(C)(C)[C@]1(CNC2CCCC2)CSCCCN1

1: C1-C2-C5-C6 -170°; C2-C5-C6-N7 81°; C5-C6-N7-C8 -174°; C6-N7-C8-C9 81°, 0.00
2: C1-C2-C5-C6 167°; C2-C5-C6-N7 165°; C5-C6-N7-C8 168°; C6-N7-C8-C9 59°, 5.78
3: C1-C2-C5-C6 48°; C2-C5-C6-N7 -84°; C5-C6-N7-C8 -158°; C6-N7-C8-C9 81°, 6.03
4: C1-C2-C5-C6 170°; C2-C5-C6-N7 -82°; C5-C6-N7-C8 159°; C6-N7-C8-C9 180°, 9.18
5: C1-C2-C5-C6 168°; C2-C5-C6-N7 77°; C5-C6-N7-C8 -142°; C6-N7-C8-C9 -61°, 15.48